Enthalpies of isomers (calculated, isolated molecules, 298.15 K, ±0.3 kcal/mol)

**C10H7F4NO**

| isomer | enthalpy above the lowest of these (kcal/mol) |
| --- | --- |
| O=C1N[C@@H](C(F)(F)F)[C@H]1c1ccc(F)cc1 | 1.8 |
| O=C1N[C@@H](C(F)(F)F)[C@@H]1c1ccc(F)cc1 | 0.0 |

**C13H18N2O3**

| isomer | enthalpy above the lowest of these (kcal/mol) |
| --- | --- |
| CC(=O)[C@@H]1CCN(C)[C@@H](C#C[C@@H]2C[C@@H]2[N+](=O)[O-])C1 | 0.1 |
| CC(=O)[C@@H]1CCN(C)[C@@H](C#C[C@H]2C[C@@H]2[N+](=O)[O-])C1 | 0.2 |
| CC(=O)[C@@H]1CCN(C)[C@H](C#C[C@@H]2C[C@@H]2[N+](=O)[O-])C1 | 2.6 |
| CC(=O)[C@@H]1CCN(C)[C@@H](C#C[C@@H]2C[C@H]2[N+](=O)[O-])C1 | 0.0 |

**C9H14O3**

| isomer | enthalpy above the lowest of these (kcal/mol) |
| --- | --- |
| O=C(O)CCO/C=C/C1CCC1 | 0.0 |
| O=C(O)CCO/C=C\C1CCC1 | 1.4 |